Bond lengths and angles (calculated, gas phase, atoms numbered as in the SMILES, hydrogens last)

**CN(C)[C@H](N)C(=O)NC[Si](C)(C)C**

| bond | length (Å) |
| --- | --- |
| C1-N2 | 1.455 |
| N2-C3 | 1.459 |
| N2-C4 | 1.461 |
| C4-N5 | 1.448 |
| C4-C6 | 1.538 |
| C6=O7 | 1.224 |
| C6-N8 | 1.342 |
| N8-C9 | 1.457 |
| C9-Si10 | 1.891 |
| Si10-C11 | 1.870 |
| Si10-C12 | 1.868 |
| Si10-C13 | 1.863 |
| C1-H14 | 1.089 |
| C1-H15 | 1.089 |
| C1-H16 | 1.098 |
| C3-H17 | 1.094 |
| C3-H18 | 1.089 |
| C3-H19 | 1.089 |
| C4-H20 | 1.095 |
| N5-H21 | 1.014 |
| N5-H22 | 1.008 |
| N8-H23 | 1.008 |
| C9-H24 | 1.092 |
| C9-H25 | 1.091 |
| C11-H26 | 1.091 |
| C11-H27 | 1.091 |
| C11-H28 | 1.091 |
| C12-H29 | 1.091 |
| C12-H30 | 1.091 |
| C12-H31 | 1.091 |
| C13-H32 | 1.090 |
| C13-H33 | 1.090 |
| C13-H34 | 1.091 |

| angle | value (degrees) |
| --- | --- |
| C1-N2-C3 | 109.8 |
| C1-N2-C4 | 110.8 |
| C3-N2-C4 | 112.0 |
| N2-C4-N5 | 114.8 |
| N2-C4-C6 | 109.9 |
| N5-C4-C6 | 109.1 |
| C4-C6-O7 | 121.6 |
| C4-C6-N8 | 114.0 |
| O7-C6-N8 | 124.3 |
| C6-N8-C9 | 122.4 |
| N8-C9-Si10 | 112.6 |
| C9-Si10-C11 | 108.0 |
| C9-Si10-C12 | 108.4 |
| C9-Si10-C13 | 109.1 |

**CN(C)CNC(=O)[C@H](N)C(=O)O**

| bond | length (Å) |
| --- | --- |
| C1-N2 | 1.454 |
| N2-C3 | 1.452 |
| N2-C4 | 1.438 |
| C4-N5 | 1.463 |
| N5-C6 | 1.332 |
| C6=O7 | 1.234 |
| C6-C8 | 1.531 |
| C8-N9 | 1.449 |
| C8-C10 | 1.539 |
| C10=O11 | 1.202 |
| C10-O12 | 1.324 |
| C1-H13 | 1.088 |
| C1-H14 | 1.099 |
| C1-H15 | 1.088 |
| C3-H16 | 1.090 |
| C3-H17 | 1.100 |
| C3-H18 | 1.088 |
| C4-H19 | 1.087 |
| C4-H20 | 1.088 |
| N5-H21 | 1.011 |
| C8-H22 | 1.094 |
| N9-H23 | 1.015 |
| N9-H24 | 1.009 |
| O12-H25 | 0.985 |

| angle | value (degrees) |
| --- | --- |
| C1-N2-C3 | 111.2 |
| C1-N2-C4 | 112.6 |
| C3-N2-C4 | 112.5 |
| N2-C4-N5 | 115.1 |
| C4-N5-C6 | 123.0 |
| N5-C6-O7 | 125.1 |
| N5-C6-C8 | 115.2 |
| O7-C6-C8 | 119.6 |
| C6-C8-N9 | 113.4 |
| C6-C8-C10 | 109.7 |
| N9-C8-C10 | 110.9 |
| C8-C10-O11 | 121.2 |
| C8-C10-O12 | 115.6 |
| O11-C10-O12 | 123.2 |

**CN(C)CNC(=O)[C@H](N)CF**

| bond | length (Å) |
| --- | --- |
| C1-N2 | 1.450 |
| N2-C3 | 1.455 |
| N2-C4 | 1.442 |
| C4-N5 | 1.457 |
| N5-C6 | 1.347 |
| C6=O7 | 1.221 |
| C6-C8 | 1.535 |
| C8-N9 | 1.459 |
| C8-C10 | 1.515 |
| C10-F11 | 1.394 |
| C1-H12 | 1.089 |
| C1-H13 | 1.100 |
| C1-H14 | 1.090 |
| C3-H15 | 1.088 |
| C3-H16 | 1.089 |
| C3-H17 | 1.098 |
| C4-H18 | 1.089 |
| C4-H19 | 1.087 |
| N5-H20 | 1.008 |
| C8-H21 | 1.092 |
| N9-H22 | 1.013 |
| N9-H23 | 1.010 |
| C10-H24 | 1.086 |
| C10-H25 | 1.089 |

| angle | value (degrees) |
| --- | --- |
| C1-N2-C3 | 110.9 |
| C1-N2-C4 | 112.3 |
| C3-N2-C4 | 112.3 |
| N2-C4-N5 | 115.4 |
| C4-N5-C6 | 122.6 |
| N5-C6-O7 | 124.9 |
| N5-C6-C8 | 114.9 |
| O7-C6-C8 | 120.2 |
| C6-C8-N9 | 112.2 |
| C6-C8-C10 | 108.8 |
| N9-C8-C10 | 113.5 |
| C8-C10-F11 | 108.2 |